**Conformers (calculated, isolated molecules, atoms numbered as in the SMILES, hydrogens last, machine-learned potential, ±0.004 eV)**

**CS[C@]12CCO[C@H]1[C@H](C[C@@H]1C[C@@H](/C=N/O)[C@H]3CCCC[C@@H]3S1)CO2**

conformer: shape | energy above the lowest (eV)
1: C1-S2-C3-C4 -64°; C7-C8-C9-C10 68°; C8-C9-C10-C11 -165°; C11-C12-C13-N14 -1°; C13-N14-O15-H41 -177° | 0.000
2: C1-S2-C3-C4 -64°; C7-C8-C9-C10 68°; C8-C9-C10-C11 -168°; C11-C12-C13-N14 118°; C13-N14-O15-H41 178° | 0.048
3: C1-S2-C3-C4 64°; C7-C8-C9-C10 -174°; C8-C9-C10-C11 -64°; C11-C12-C13-N14 -2°; C13-N14-O15-H41 -180° | 0.095
4: C1-S2-C3-C4 -71°; C7-C8-C9-C10 67°; C8-C9-C10-C11 -169°; C11-C12-C13-N14 118°; C13-N14-O15-H41 179° | 0.098
5: C1-S2-C3-C4 64°; C7-C8-C9-C10 67°; C8-C9-C10-C11 -166°; C11-C12-C13-N14 0°; C13-N14-O15-H41 -178° | 0.102

**C#CC[C@H]1N[C@H]1CN**

1: C2-C3-C4-N5 -151°; N5-C6-C7-N8 -78°; C6-C7-N8-H17 65° | 0.000
2: C2-C3-C4-N5 -154°; N5-C6-C7-N8 -72°; C6-C7-N8-H17 -61° | 0.015
3: C2-C3-C4-N5 89°; N5-C6-C7-N8 -77°; C6-C7-N8-H17 64° | 0.027
4: C2-C3-C4-N5 -159°; N5-C6-C7-N8 24°; C6-C7-N8-H17 -170° | 0.043
5: C2-C3-C4-N5 86°; N5-C6-C7-N8 158°; C6-C7-N8-H17 -67° | 0.056

**C[P@](CF)[C@H](NO)n1nc2c(c1F)SC[C@@H](S(N)(=O)=O)CN2**

1: C1-P2-C3-F4 174°; C1-P2-C5-N6 -84°; P2-C5-N6-O7 177°; C5-N6-O7-H30 -126°; P2-C5-N8-N9 63° | 0.000
2: C1-P2-C3-F4 -48°; C1-P2-C5-N6 -55°; P2-C5-N6-O7 -53°; C5-N6-O7-H30 -50°; P2-C5-N8-N9 72°; hydrogen bond O7-H···N9 2.00 Å | 0.046
3: C1-P2-C3-F4 -175°; C1-P2-C5-N6 165°; P2-C5-N6-O7 173°; C5-N6-O7-H30 -125°; P2-C5-N8-N9 73° | 0.078
4: C1-P2-C3-F4 -43°; C1-P2-C5-N6 -69°; P2-C5-N6-O7 161°; C5-N6-O7-H30 119°; P2-C5-N8-N9 -109° | 0.101
5: C1-P2-C3-F4 -31°; C1-P2-C5-N6 -172°; P2-C5-N6-O7 170°; C5-N6-O7-H30 104°; P2-C5-N8-N9 82° | 0.148

**C[P@](CF)[C@@H](NO)n1nc2c(c1F)SC[C@H](S(N)(=O)=O)CN2**

1: C1-P2-C3-F4 -172°; C1-P2-C5-N6 -56°; P2-C5-N6-O7 -169°; C5-N6-O7-H30 123°; P2-C5-N8-N9 -68° | 0.000
2: C1-P2-C3-F4 -40°; C1-P2-C5-N6 -68°; P2-C5-N6-O7 -175°; C5-N6-O7-H30 -66°; P2-C5-N8-N9 -88° | 0.027
3: C1-P2-C3-F4 -46°; C1-P2-C5-N6 -180°; P2-C5-N6-O7 76°; C5-N6-O7-H30 -114°; P2-C5-N8-N9 157° | 0.042
4: C1-P2-C3-F4 -46°; C1-P2-C5-N6 170°; P2-C5-N6-O7 58°; C5-N6-O7-H30 45°; P2-C5-N8-N9 -66°; hydrogen bond O7-H···N9 2.01 Å | 0.051
5: C1-P2-C3-F4 -48°; C1-P2-C5-N6 49°; P2-C5-N6-O7 -179°; C5-N6-O7-H30 124°; P2-C5-N8-N9 -65° | 0.104

**CC(=O)c1cccc(OCN(C)C)c1**

1: C1-C2-C4-C5 0°; C7-C8-O9-C10 180°; C8-O9-C10-N11 -180°; O9-C10-N11-C12 64° | 0.000
2: C1-C2-C4-C5 -178°; C7-C8-O9-C10 3°; C8-O9-C10-N11 179°; O9-C10-N11-C12 -64° | 0.035
3: C1-C2-C4-C5 0°; C7-C8-O9-C10 0°; C8-O9-C10-N11 180°; O9-C10-N11-C12 64° | 0.037
4: C1-C2-C4-C5 180°; C7-C8-O9-C10 180°; C8-O9-C10-N11 180°; O9-C10-N11-C12 64° | 0.041
5: C1-C2-C4-C5 1°; C7-C8-O9-C10 176°; C8-O9-C10-N11 74°; O9-C10-N11-C12 -168° | 0.058

**CS(=O)(=O)c1ccccc1Cl**

conformer: shape; energy above the lowest (eV)
1: C1-S2-C5-C6 114°; 0.000
2: C1-S2-C5-C6 1°; 0.192